Bond lengths and angles (computed, gas phase, atoms numbered as in the SMILES, hydrogens last)

CNc1c(Br)[nH]c(CNC(C)=O)c1CO

bond: length (Å)
C1-N2: 1.466
N2-C3: 1.415
C3:C4: 1.373
C4-Br5: 1.861
C4:N6: 1.363
N6:C7: 1.373
C7-C8: 1.490
C8-N9: 1.459
N9-C10: 1.352
C10-C11: 1.506
C10=O12: 1.226
C7:C13: 1.377
C13-C14: 1.494
C14-O15: 1.419
C13:C3: 1.427

angle: value (degrees)
C1-N2-C3: 113.5
N2-C3-C4: 128.8
N2-C3-C13: 124.4
C4-C3-C13: 106.7
C3-C4-Br5: 128.7
C3-C4-N6: 109.1
Br5-C4-N6: 122.2
C4-N6-C7: 108.9
N6-C7-C8: 120.2
N6-C7-C13: 108.3
C8-C7-C13: 131.4
C7-C8-N9: 113.7
C8-N9-C10: 121.0
N9-C10-C11: 116.3

CNc1c(C#C[N+](=O)[O-])cc(N)c(P(C)C)c1NC(C)=O

bond: length (Å)
C1-N2: 1.469
N2-C3: 1.420
C3:C4: 1.398
C4-C5: 1.423
C5#C6: 1.206
C6-N7: 1.391
N7=O8: 1.226
N7-O9: 1.224
C4:C10: 1.394
C10:C11: 1.388
C11-N12: 1.393
C11:C13: 1.422
C13-P14: 1.839
P14-C15: 1.828
P14-C16: 1.834
C13:C17: 1.402
C17-N18: 1.417
N18-C19: 1.374
C19-C20: 1.508
C19=O21: 1.215
C17:C3: 1.403

angle: value (degrees)
C1-N2-C3: 113.2
N2-C3-C4: 122.4
N2-C3-C17: 118.8
C4-C3-C17: 118.8
C3-C4-C5: 119.4
C3-C4-C10: 120.3
C5-C4-C10: 120.3
C4-C5-C6: 178.3
C5-C6-N7: 179.4
C6-N7-O8: 116.7
C6-N7-O9: 117.3
O8-N7-O9: 126.0
C4-C10-C11: 120.6
C10-C11-N12: 118.8